Calculated tautomers (gas phase, 298.15 K, from a machine-learned potential, ±0.7 kcal/mol)

tautomer A: tautomer B | ΔH (A to B) (kcal/mol) | ΔG (A to B) (kcal/mol)
CC(C)(C)C1CC(Br)CCC1C=O: CC(C)(C)C1CC(Br)CCC1=CO | 8.0 | 8.0
CC(C)(C)C1CC(C2CC2)CCC1C(=O)O: CC(C)(C)C1CC(C2CC2)CCC1=C(O)O | 26.1 | 25.6
CC(C)(C)C1CCC(C(=O)O)C(C(N)=O)C1: CC(C)(C)C1CCC(=C(O)O)C(C(=N)O)C1 | 38.4 | 39.0
CC(C)(C)C1CCC(C(=O)O)C(C(N)=O)C1: CC(C)(C)C1CCC(C(=O)O)C(C(=N)O)C1 | 13.3 | 13.3
CC(C)(C)C1CCC(C(=O)O)C(C(N)=O)C1: CC(C)(C)C1CCC(=C(O)O)C(=C(N)O)C1 | 44.1 | 44.6
CC(C)(C)C1CCC(C(=O)O)C(C(N)=O)C1: CC(C)(C)C1CCC(C(=O)O)C(=C(N)O)C1 | 26.1 | 26.3